# Enthalpies of homolysis (calculated, isolated molecules, 298.15 K, ±0.5 kcal/mol)

## C#CN1CCN(C(=O)OC)CC1

bond	radicals formed	enthalpy of homolysis (kcal/mol)
C-N	[C]#C + COC(=O)N1CC[N]CC1	114.6
C-N	C#CN1CC[N]CC1 + CO[C]=O	96.7
C-O	C#CN1CCN([C]=O)CC1 + methoxy radical, C[O]	98.3
C-O	C#CN1CCN(C([O])=O)CC1 + methyl radical, [CH3]	85.8
C-H	[C]#CN1CCN(C(=O)OC)CC1 + hydrogen atom, [H]	114.2
C-H	C#CN1[CH]CN(C(=O)OC)CC1 + hydrogen atom, [H]	95.0
C-H	C#CN1C[CH]N(C(=O)OC)CC1 + hydrogen atom, [H]	94.5
C-H	C#CN1CCN(C(=O)O[CH2])CC1 + hydrogen atom, [H]	99.3

## C#CN1CCN(C(C)(C)C)CC1

bond	radicals formed	enthalpy of homolysis (kcal/mol)
C-N	[C]#C + CC(C)(C)N1CC[N]CC1	115.1
C-N	C#CN1CC[N]CC1 + tert-butyl radical, C[C](C)C	76.0
C-C	C#CN1CCN([C](C)C)CC1 + methyl radical, [CH3]	81.3
C-H	[C]#CN1CCN(C(C)(C)C)CC1 + hydrogen atom, [H]	112.9
C-H	C#CN1[CH]CN(C(C)(C)C)CC1 + hydrogen atom, [H]	94.6
C-H	C#CN1C[CH]N(C(C)(C)C)CC1 + hydrogen atom, [H]	92.4
C-H	C#CN1CCN(C([CH2])(C)C)CC1 + hydrogen atom, [H]	101.3

## C#CN1CCN(C(C)=O)CC1

bond	radicals formed	enthalpy of homolysis (kcal/mol)
C-N	[C]#C + CC(=O)N1CC[N]CC1	114.6
C-N	C#CN1CC[N]CC1 + acetyl radical, C[C]=O	90.5
C-C	C#CN1CCN([C]=O)CC1 + methyl radical, [CH3]	86.4
C-H	[C]#CN1CCN(C(C)=O)CC1 + hydrogen atom, [H]	114.3
C-H	C#CN1[CH]CN(C(C)=O)CC1 + hydrogen atom, [H]	94.1
C-H	C#CN1C[CH]N(C(C)=O)CC1 + hydrogen atom, [H]	94.6
C-H	C#CN1CCN(C([CH2])=O)CC1 + hydrogen atom, [H]	99.2

## C#CN1CCN(C(C)C)CC1

bond	radicals formed	enthalpy of homolysis (kcal/mol)
C-N	[C]#C + CC(C)N1CC[N]CC1	114.5
C-N	C#CN1CC[N]CC1 + isopropyl radical, C[CH]C	78.0
C-C	C#CN1CCN([CH]C)CC1 + methyl radical, [CH3]	80.8
C-H	[C]#CN1CCN(C(C)C)CC1 + hydrogen atom, [H]	112.2
C-H	C#CN1[CH]CN(C(C)C)CC1 + hydrogen atom, [H]	94.1
C-H	C#CN1C[CH]N(C(C)C)CC1 + hydrogen atom, [H]	91.6
C-H	C#CN1CCN([C](C)C)CC1 + hydrogen atom, [H]	91.7
C-H	C#CN1CCN(C([CH2])C)CC1 + hydrogen atom, [H]	100.6